Conformers of CSCCC[C@@H]1CO1 (calculated, isolated molecules, atoms numbered as in the SMILES, hydrogens last, machine-learned potential, ±0.1 kcal/mol)

conformer,shape,energy above the lowest (kcal/mol)
1,C1-S2-C3-C4 63°; S2-C3-C4-C5 60°; C3-C4-C5-C6 -177°; C4-C5-C6-C7 140°,0.00
2,C1-S2-C3-C4 61°; S2-C3-C4-C5 54°; C3-C4-C5-C6 57°; C4-C5-C6-C7 134°,0.22
3,C1-S2-C3-C4 64°; S2-C3-C4-C5 59°; C3-C4-C5-C6 61°; C4-C5-C6-C7 -100°,0.31
4,C1-S2-C3-C4 -68°; S2-C3-C4-C5 -175°; C3-C4-C5-C6 -178°; C4-C5-C6-C7 144°,0.33
5,C1-S2-C3-C4 -179°; S2-C3-C4-C5 -178°; C3-C4-C5-C6 -62°; C4-C5-C6-C7 152°,0.45